**Vibrations (computed, isolated molecules, harmonic)**

C=C[C@@H](CN)OC(=O)CSC, C7H13NO2S

Vibrational wavenumbers, cm⁻¹: 33, 48, 63, 91, 94, 133, 160, 166, 200, 235, 279, 321, 343, 367, 408, 471, 533, 610, 672, 700, 740, 807, 831, 879, 900, 948, 954, 959, 987, 1014, 1018, 1027, 1070, 1118, 1158, 1175, 1229, 1248, 1312, 1316, 1322, 1364, 1370, 1387, 1409, 1457, 1469, 1472, 1488, 1492, 1675, 1697, 1777, 3046, 3048, 3086, 3088, 3106, 3141, 3146, 3152, 3158, 3163, 3240, 3487, 3575
Zero-point energy: 5.420 eV
Entropy at 298.15 K (vibrations below 60 cm^-1 counted as 60): 482.8 J/(mol K)
Rotational constants (GHz): 1.755, 0.529, 0.481

C=C(C)COCOCBr, C6H11BrO2

Vibrational wavenumbers, cm⁻¹: 30, 36, 47, 75, 157, 177, 195, 293, 378, 395, 417, 440, 576, 609, 615, 724, 840, 933, 934, 951, 975, 982, 1001, 1060, 1069, 1099, 1155, 1197, 1282, 1300, 1320, 1328, 1346, 1390, 1417, 1441, 1456, 1485, 1497, 1501, 1508, 1520, 1708, 3035, 3048, 3066, 3099, 3104, 3108, 3130, 3134, 3142, 3203, 3232
Zero-point energy: 4.535 eV
Entropy at 298.15 K (vibrations below 60 cm^-1 counted as 60): 440.7 J/(mol K)
Rotational constants (GHz): 3.695, 0.368, 0.356